**Bonds broken and formed (computed, gas phase, 298.15 K, bond dissociation enthalpies in kJ/mol, from a machine-learned potential, ±2 kJ/mol)**

C#CCCCOC=O + [H][H] (hydrogen) → C#CCCCO + C=O (formaldehyde); broken O-C in C#CCCCOC=O 418, H-H in [H][H] (hydrogen) 435; formed O-H in C#CCCCO 439, C-H in C=O (formaldehyde) 368; ΔH 853 - 807 = 46 kJ/mol

CC(=O)OCCOC=O + C (methane) → COC=O (methyl formate) + CCOC(C)=O (ethyl acetate); broken O-C in CC(=O)OCCOC=O 389, C-H in C (methane) 438; formed O-C in COC=O (methyl formate) 377, C-H in CCOC(C)=O (ethyl acetate) 431; ΔH 827 - 808 = 19 kJ/mol

COCCCOC=O + O (water) → COO (methyl hydroperoxide) + CCCOC=O; broken O-C in COCCCOC=O 362, O-H in O (water) 496; formed O-O in COO (methyl hydroperoxide) 184, C-H in CCCOC=O 426; ΔH 858 - 610 = 248 kJ/mol

COc1ccc(CCOC=O)cc1 + Cl (hydrogen chloride) → O=CCl + COc1ccc(CCO)cc1; broken C-O in COc1ccc(CCOC=O)cc1 419, Cl-H in Cl (hydrogen chloride) 431; formed C-Cl in O=CCl 347, O-H in COc1ccc(CCO)cc1 443; ΔH 850 - 790 = 60 kJ/mol

CS(=O)CCOC=O + O (water) → CS(=O)CCOC(=O)O + [H][H] (hydrogen); broken C-H in CS(=O)CCOC=O 417, O-H in O (water) 496; formed C-O in CS(=O)CCOC(=O)O 470, H-H in [H][H] (hydrogen) 435; ΔH 913 - 905 = 8 kJ/mol